**Proton affinities (computed, gas phase, 298.15 K, from a machine-learned potential, ±0.6 kcal/mol)**

O=C(C=C(O)C(F)(F)F)CCCO:

| ion formed | atom | proton affinity (kcal/mol) |
| --- | --- | --- |
| OCCCC(=[OH+])C=C(O)C(F)(F)F | O | 207.4 |

O=C(C=C(O)C(F)F)Cc1ccco1:

| ion formed | atom | proton affinity (kcal/mol) |
| --- | --- | --- |
| OC(=CC(=[OH+])Cc1ccco1)C(F)F | O | 201.3 |